Distorted molecules: calculated positions (pm), relaxed positions (pm), forces (nN, ±0.014) and work on the way back, half of force times distance (zJ); atoms in the order of the SMILES, hydrogens last

# C[Si](C)(C)C=C=CC[C@@H]1CO1

atom x y z x0 y0 z0 Fx Fy Fz work
C1 -104.1 127.7 -193.8 -105.8 124.8 -194.1 -1.361 -3.158 -0.243 6
Si2 -84.9 -60.8 -151.5 -82.5 -57.2 -160.0 -0.474 2.754 -3.772 20
C3 93.9 -100.1 -155.1 98.9 -97.9 -154.1 2.760 0.534 2.560 9
C4 -175.3 -154.7 -285.8 -170.0 -158.5 -290.3 10.025 -3.960 0.141 34
C5 -161.6 -94.4 8.8 -159.3 -96.6 6.3 -4.010 -0.410 -3.013 0
C6 -91.6 -103.8 112.4 -84.3 -102.3 113.3 7.195 0.571 9.262 31
C7 -4.0 -97.0 218.5 -2.2 -100.6 215.3 -2.593 -3.285 -3.951 10
C8 35.3 27.4 285.7 35.8 27.5 285.3 1.915 2.612 -2.278 1
C9 170.4 83.5 229.9 166.6 80.6 233.3 -3.525 -4.136 3.822 19
C10 191.9 223.3 217.0 190.2 224.0 217.8 -3.429 3.300 1.713 5
O11 157.4 141.7 108.9 160.7 141.8 104.3 0.383 1.013 -5.167 13
H12 -209.6 157.6 -191.3 -211.2 152.8 -192.5 0.428 0.029 -0.191 0
H13 -51.7 177.2 -118.2 -53.7 183.4 -118.3 1.228 1.758 2.002 4
H14 -58.2 152.2 -288.3 -65.3 151.7 -291.8 -0.035 0.004 -0.600 1
H15 148.2 -32.8 -78.5 148.8 -38.2 -77.6 -1.373 -1.666 -1.469 3
H16 116.0 -205.8 -126.5 115.2 -203.3 -131.7 -0.147 1.238 -0.544 3
H17 143.4 -74.5 -249.5 146.0 -76.0 -250.1 -0.518 -0.450 -0.030 0
H18 -136.4 -132.2 -386.9 -130.9 -136.3 -389.8 0.340 -0.161 0.903 0
H19 -270.0 -138.5 -292.7 -277.0 -137.2 -291.4 -9.731 1.544 -0.034 35
H20 -157.1 -265.9 -266.9 -157.3 -265.4 -272.5 -0.563 2.029 -0.613 2
H21 -268.5 -109.2 18.8 -266.5 -110.3 17.2 -0.341 0.063 -0.270 0
H22 46.3 -191.6 250.6 45.0 -192.9 247.3 -0.920 1.356 -0.565 1
H23 48.2 16.3 388.0 44.2 10.9 393.0 0.268 -0.895 3.265 10
H24 -37.2 106.5 274.0 -41.2 102.8 268.7 -0.534 0.259 -0.448 2
H25 251.5 15.2 241.6 253.0 16.2 246.4 1.181 -0.484 0.097 1
H26 286.5 265.2 222.5 291.1 263.0 220.9 2.898 0.789 -0.469 6
H27 111.9 295.8 245.3 111.5 293.2 245.1 0.932 -1.247 -0.106 1

Sum of the work: 216 zJ. Energy above the relaxed shape: 210 zJ

# CS/N=C/C=C\Cl

atom x y z x0 y0 z0 Fx Fy Fz work
C1 -133.5 -237.4 147.3 -126.3 -242.9 151.0 0.412 -11.481 -1.296 31
S2 -110.7 -180.2 -6.9 -115.9 -169.9 -12.1 0.641 4.052 -4.864 32
N3 -23.1 -40.2 38.1 -19.3 -38.0 27.6 3.394 5.362 -7.631 52
C4 20.6 50.7 -74.8 12.9 42.8 -67.2 -2.104 -5.459 12.078 76
C5 100.7 169.0 -40.4 96.0 157.0 -35.8 -13.209 -30.752 24.684 272
C6 131.9 246.1 -112.4 137.4 249.6 -123.0 14.003 31.807 -26.978 237
Cl7 97.0 246.7 -282.6 97.4 248.3 -290.6 -0.438 -0.103 -1.019 4
H8 -40.1 -277.2 181.6 -27.6 -271.7 185.9 0.635 0.100 1.293 7
H9 -185.5 -187.6 213.0 -172.4 -173.3 220.5 -3.749 5.298 5.292 33
H10 -201.9 -338.2 137.2 -188.9 -331.5 141.1 2.541 3.484 -0.213 28
H11 -24.3 39.2 -164.7 -19.3 29.1 -170.4 -1.564 -0.788 -4.472 13
H12 128.5 169.4 59.8 126.8 167.6 67.4 0.723 0.301 2.675 9
H13 196.3 336.8 -96.5 199.4 333.0 -94.4 -1.282 -1.823 0.452 2

Sum of the work: 796 zJ. Energy above the relaxed shape: 733 zJ

# C=C/C=C\C=N/c1ccc(OC)cc1

atom x y z x0 y0 z0 Fx Fy Fz work
C1 -494.0 142.0 -233.6 -494.0 142.0 -233.6 -0.002 -0.128 0.113 0
C2 -412.3 76.2 -150.1 -412.3 76.2 -150.1 -0.514 0.408 -0.568 0
C3 -276.7 120.6 -123.7 -276.7 120.6 -123.7 -3.806 0.834 -2.243 0
C4 -197.1 58.0 -41.8 -187.3 62.3 -41.0 9.649 2.720 1.784 54
C5 -215.5 -54.3 41.8 -215.5 -54.3 41.8 -2.140 -1.994 0.747 0
N6 -132.8 -120.4 114.2 -132.8 -120.4 114.2 0.275 0.354 -0.068 0
C7 5.0 -90.3 110.3 5.0 -90.3 110.3 0.023 0.032 0.002 0
C8 71.2 -64.7 230.9 71.2 -64.7 230.9 -0.056 -0.027 -0.057 0
C9 207.0 -39.2 232.5 207.0 -39.2 232.5 0.032 0.007 0.020 0
C10 280.8 -42.6 114.0 280.8 -42.6 114.0 -0.027 0.004 -0.044 0
O11 414.0 -17.4 126.4 414.0 -17.4 126.4 -0.003 -0.002 0.013 0
C12 490.7 -20.5 7.8 490.7 -20.5 7.8 0.041 0.022 0.004 0
C13 216.9 -71.7 -6.0 216.9 -71.7 -6.0 0.020 -0.025 -0.015 0
C14 79.3 -94.8 -7.1 79.3 -94.8 -7.1 0.039 0.024 -0.029 0
H15 -461.0 231.4 -284.7 -461.0 231.4 -284.7 0.004 0.014 -0.017 0
H16 -594.8 108.1 -252.0 -594.8 108.1 -252.0 -0.023 0.015 -0.031 0
H17 -448.5 -13.1 -101.1 -448.5 -13.1 -101.1 0.028 -0.026 0.034 0
H18 -245.7 209.8 -177.1 -245.7 209.8 -177.1 0.227 -0.122 0.216 0
H19 -88.7 105.8 -32.4 -88.7 105.8 -32.4 -3.606 -1.686 -0.253 0
H20 -318.7 -87.4 47.5 -318.7 -87.4 47.5 -0.118 -0.415 0.357 0
H21 14.2 -64.5 322.7 14.2 -64.5 322.7 0.004 0.000 0.010 0
H22 258.6 -17.7 324.9 258.6 -17.7 324.9 0.003 0.002 0.016 0
H23 455.9 54.2 -63.8 455.9 54.2 -63.8 -0.001 -0.012 0.004 0
H24 592.5 2.6 37.5 592.5 2.6 37.5 -0.030 -0.013 -0.014 0
H25 487.9 -119.2 -38.6 487.9 -119.2 -38.6 -0.003 0.002 0.001 0
H26 271.7 -77.1 -98.8 271.7 -77.1 -98.8 -0.006 0.006 0.018 0
H27 29.9 -118.6 -100.3 29.9 -118.6 -100.3 -0.007 0.005 -0.002 0

Sum of the work: 54 zJ. Energy above the relaxed shape: 57 zJ